Conformers of FC(F)[C@@H]1C=CCC[C@H]1S (calculated, gas phase, atoms numbered as in the SMILES, hydrogens last, ±0.4 kJ/mol):

conformer: shape | relative energy (kJ/mol)
1: F1-C2-C4-C5 59°; C8-C9-S10-H20 57° | 0.00
2: F1-C2-C4-C5 -59°; C8-C9-S10-H20 -66° | 2.92
3: F1-C2-C4-C5 -174°; C8-C9-S10-H20 71° | 4.74
4: F1-C2-C4-C5 -175°; C8-C9-S10-H20 -170° | 6.38
5: F1-C2-C4-C5 -176°; C8-C9-S10-H20 179° | 6.90